Computed electron affinities of radicals (isolated molecules, 298.15 K, machine-learned potential, ±2 kJ/mol)

radical: anion | electron affinity (kJ/mol)
[NH]C(=O)c1ccc(C2CC2)nc1: [NH-]C(=O)c1ccc(C2CC2)nc1 | 307.6
[NH]C(=O)c1ccc(C=O)nc1: [NH-]C(=O)c1ccc(C=O)nc1 | 343.7
[NH]C(=O)c1ccc(CO)nc1: [NH-]C(=O)c1ccc(CO)nc1 | 328.4
NC(=O)c1ccc(C[O])nc1: NC(=O)c1ccc(C[O-])nc1 | 230.9
[NH]C(=O)c1ccc(Cc2ccccc2)cn1: [NH-]C(=O)c1ccc(Cc2ccccc2)cn1 | 284.4
[NH]C(=O)c1ccc(Cl)nc1: [NH-]C(=O)c1ccc(Cl)nc1 | 334.1
[NH]C(=O)c1ccc(N)cn1: [NH-]C(=O)c1ccc(N)cn1 | 268.5
[NH]c1ccc(C(N)=O)nc1: [NH-]c1ccc(C(N)=O)nc1 | 233.1
[NH]C(=O)c1ccc(N)nc1: [NH-]C(=O)c1ccc(N)nc1 | 293.6
[NH]c1ccc(C(N)=O)cn1: [NH-]c1ccc(C(N)=O)cn1 | 252.3
[NH]C(=O)c1ccc(O)cn1: [NH-]C(=O)c1ccc(O)cn1 | 281.2
NC(=O)c1ccc([O])cn1: NC(=O)c1ccc([O-])cn1 | 292.9